# Isomers, computed (gas phase, 298.15 K)

## C12H22F2 (±0.01 eV)

isomer: ΔH relative to the lowest isomer listed (eV)
CC(C)[C@H]1CCCC[C@H](C)[C@@H]1C(F)F: 0.000
CC(C)[C@H]1CCCC[C@@H](C)[C@@H]1C(F)F: 0.034
CC(C)[C@H]1CCCC[C@H](C)[C@H]1C(F)F: 0.056
CC(C)[C@H]1CCCC[C@@H](C)[C@H]1C(F)F: 0.087

## C6H11NO2 (±0.008 eV)

CC(=O)C/N=C/CCO: 0.000
CC(=O)C/N=C\CCO: 0.182

## C4H5NO2S2 (±0.018 eV)

NS(=O)(=O)c1ccsc1: 0.000
NS(=O)(=O)c1cccs1: 0.071
CS(=O)(=O)c1cnsc1: 0.329
CS(=O)(=O)c1cscn1: 0.339
CS(=O)(=O)c1ccns1: 0.408

## C17H29N4O2P (±0.04 eV)

C=CC[C@]1(N)C[C@H](Nc2ccn[nH]2)C[C@]1([C@H](C)C(=O)OC)P(C)C: 0.000
C=C[C@H](O)C[C@H]1CO[C@@H]2[C@@H]1C[C@H](Cc1nnn[nH]1)CC[C@@H]2P(C)C: 0.709